Tautomeric equilibria (calculated, isolated molecules, 298.15 K, from a machine-learned potential, ±2 kJ/mol)

tautomer A,tautomer B,ΔH (A to B) (kJ/mol),ΔG (A to B) (kJ/mol),B at equilibrium (%)
CC(C)c1cccc(NC(=O)CCO)c1,CC(C)c1cccc(N=C(O)CCO)c1,43.8,44.9,<1
CC(C)c1cccc(NC(=O)CCO)c1,CC(C)c1cccc(NC(O)=CCO)c1,93.4,94.0,<1
CC(=O)OC1CC(Br)C(=O)O1,C=C(O)OC1CC(Br)C(=O)O1,105.8,108.5,<1
CC(=O)OC1CC(Br)C(=O)O1,C=C(O)OC1CC(Br)=C(O)O1,197.7,199.3,<1
CC(=O)OC1CC(Br)C(=O)O1,CC(=O)OC1CC(Br)=C(O)O1,92.3,91.2,<1